## Bond strengths, calculated (gas phase, 298.15 K, some bonds left out, ±0.5 kcal/mol)

### CC(C)(C)c1ccc2ccc(N)cc2n1

| bond | radicals formed | bond dissociation enthalpy (kcal/mol) |
| --- | --- | --- |
| C-C | methyl radical, [CH3] + C[C](C)c1ccc2ccc(N)cc2n1 | 75.4 |
| C-C | tert-butyl radical, C[C](C)C + Nc1ccc2cc[c]nc2c1 | 94.4 |
| C-N | CC(C)(C)c1ccc2cc[c]cc2n1 + amino radical, [NH2] | 104.8 |
| C-H | [CH2]C(C)(C)c1ccc2ccc(N)cc2n1 + hydrogen atom, [H] | 102.2 |
| C-H | CC(C)(C)c1[c]cc2ccc(N)cc2n1 + hydrogen atom, [H] | 111.9 |
| C-H | CC(C)(C)c1c[c]c2ccc(N)cc2n1 + hydrogen atom, [H] | 111.8 |
| C-H | CC(C)(C)c1ccc2[c]cc(N)cc2n1 + hydrogen atom, [H] | 112.7 |
| C-H | CC(C)(C)c1ccc2c[c]c(N)cc2n1 + hydrogen atom, [H] | 113.3 |
| N-H | CC(C)(C)c1ccc2ccc([NH])cc2n1 + hydrogen atom, [H] | 90.7 |
| C-H | CC(C)(C)c1ccc2ccc(N)[c]c2n1 + hydrogen atom, [H] | 115.6 |

### O=C(Br)CCl

| bond | radicals formed | bond dissociation enthalpy (kcal/mol) |
| --- | --- | --- |
| C-Br | O=[C]CCl + bromine atom, [Br] | 67.6 |
| C-Cl | [CH2]C(=O)Br + chlorine atom, [Cl] | 75.5 |
| C-H | O=C(Br)[CH]Cl + hydrogen atom, [H] | 90.5 |

### FC(CCl)C(F)(F)F

| bond | radicals formed | bond dissociation enthalpy (kcal/mol) |
| --- | --- | --- |
| C-F | fluorine atom, [F] + FC(F)(F)[CH]CCl | 110.3 |
| C-C | F[CH]C(F)(F)F + [CH2]Cl | 89.9 |
| C-Cl | [CH2]C(F)C(F)(F)F + chlorine atom, [Cl] | 82.7 |
| C-C | F[CH]CCl + F[C](F)F | 94.1 |
| C-F | F[C](F)C(F)CCl + fluorine atom, [F] | 125.8 |
| C-H | F[C](CCl)C(F)(F)F + hydrogen atom, [H] | 99.7 |
| C-H | FC([CH]Cl)C(F)(F)F + hydrogen atom, [H] | 98.0 |

### CN(C)c1ccc(C(C)(C)C)nn1

| bond | radicals formed | bond dissociation enthalpy (kcal/mol) |
| --- | --- | --- |
| C-N | methyl radical, [CH3] + C[N]c1ccc(C(C)(C)C)nn1 | 74.4 |
| C-N | C[N]C + CC(C)(C)c1cc[c]nn1 | 96.6 |
| C-C | CN(C)c1cc[c]nn1 + tert-butyl radical, C[C](C)C | 97.5 |
| C-C | C[C](C)c1ccc(N(C)C)nn1 + methyl radical, [CH3] | 75.8 |
| C-H | [CH2]N(C)c1ccc(C(C)(C)C)nn1 + hydrogen atom, [H] | 90.3 |
| C-H | CN(C)c1[c]cc(C(C)(C)C)nn1 + hydrogen atom, [H] | 108.3 |
| C-H | CN(C)c1c[c]c(C(C)(C)C)nn1 + hydrogen atom, [H] | 109.4 |
| C-H | [CH2]C(C)(C)c1ccc(N(C)C)nn1 + hydrogen atom, [H] | 101.9 |

### CSCOCN

| bond | radicals formed | bond dissociation enthalpy (kcal/mol) |
| --- | --- | --- |
| C-S | methyl radical, [CH3] + NCOC[S] | 74.1 |
| C-S | C[S] + [CH2]OCN | 70.6 |
| C-O | [CH2]SC + NC[O] | 78.6 |
| C-O | CSC[O] + [CH2]N | 82.8 |
| C-N | [CH2]OCSC + amino radical, [NH2] | 88.4 |
| C-H | [CH2]SCOCN + hydrogen atom, [H] | 95.3 |
| C-H | CS[CH]OCN + hydrogen atom, [H] | 93.1 |
| C-H | CSCO[CH]N + hydrogen atom, [H] | 94.8 |
| N-H | CSCOC[NH] + hydrogen atom, [H] | 101.7 |

### COc1ccc2c(C(F)(F)F)c[nH]c2c1

| bond | radicals formed | bond dissociation enthalpy (kcal/mol) |
| --- | --- | --- |
| C-O | methyl radical, [CH3] + [O]c1ccc2c(C(F)(F)F)c[nH]c2c1 | 62.2 |
| C-O | methoxy radical, C[O] + FC(F)(F)c1c[nH]c2c[c]ccc12 | 101.7 |
| C-C | COc1ccc2[c]c[nH]c2c1 + F[C](F)F | 119.3 |
| C-F | COc1ccc2c([C](F)F)c[nH]c2c1 + fluorine atom, [F] | 121.0 |
| C-H | [CH2]Oc1ccc2c(C(F)(F)F)c[nH]c2c1 + hydrogen atom, [H] | 97.5 |
| C-H | COc1[c]cc2c(C(F)(F)F)c[nH]c2c1 + hydrogen atom, [H] | 113.4 |
| C-H | COc1c[c]c2c(C(F)(F)F)c[nH]c2c1 + hydrogen atom, [H] | 114.1 |
| C-H | COc1ccc2c(C(F)(F)F)[c][nH]c2c1 + hydrogen atom, [H] | 120.9 |
| N-H | COc1ccc2c(c1)[N]C=C2C(F)(F)F + hydrogen atom, [H] | 92.4 |
| C-H | COc1[c]c2[nH]cc(C(F)(F)F)c2cc1 + hydrogen atom, [H] | 114.2 |